**Calculated heats of reaction (gas phase, 298.15 K, ±3 kJ/mol)**

reaction	type	reaction enthalpy (kJ/mol)	ΔG (kJ/mol)
NC(=O)c1cnccc1CO + ClCl (chlorine) -> NC(=O)c1cnccc1C(O)Cl + Cl (hydrogen chloride)	chlorination of a saturated carbon	-138.8	-135.0
NC(=O)c1cnccc1CO -> NC(=O)c1cnccc1C=O + [H][H] (hydrogen)	loss of hydrogen from the alcohol	87.6	48.0
NC(=O)c1cnccc1Cl + O (water) -> N (ammonia) + O=C(O)c1cnccc1Cl	hydrolysis of the C(=O)-N bond	10.5	11.2
NC(=O)c1cnccc1Cl + O[N+](=O)[O-] (nitric acid) -> NC(=O)c1cncc([N+](=O)[O-])c1Cl + O (water)	nitration of the aromatic ring with nitric acid	-85.6	-80.5
NC(=O)c1cnccc1N + C (methane) -> Cc1cnccc1N + NC=O (formamide)	exchange of groups with methane	47.9	36.7
NC(=O)c1cnccc1N + O[N+](=O)[O-] (nitric acid) -> NC(=O)c1c(N)ccnc1[N+](=O)[O-] + O (water)	nitration of the aromatic ring with nitric acid	-107.4	-101.0
NC(=O)c1cnccc1S + O (water) -> N (ammonia) + O=C(O)c1cnccc1S	hydrolysis of the C(=O)-N bond	4.0	4.8
NC(=O)c1cnccc1S + O[N+](=O)[O-] (nitric acid) -> NC(=O)c1cncc([N+](=O)[O-])c1S + O (water)	nitration of the aromatic ring with nitric acid	-100.2	-93.4
NCc1ccncc1-c1ccccc1 + O[N+](=O)[O-] (nitric acid) -> NCc1ccnc([N+](=O)[O-])c1-c1ccccc1 + O (water)	nitration of the aromatic ring with nitric acid	-112.5	-107.4
NCc1ccncc1-c1ccccc1 + ClCl (chlorine) -> NCc1ccncc1-c1cccc(Cl)c1 + Cl (hydrogen chloride)	chlorination of the aromatic ring	-123.9	-119.5
NCc1ccncc1C1CC1 + [H][H] (hydrogen) -> CC(C)c1cnccc1CN	opening of the three-membered ring with hydrogen	-151.5	-117.8
NCc1ccncc1C1CC1 + ClCl (chlorine) -> NCc1cc(Cl)ncc1C1CC1 + Cl (hydrogen chloride)	chlorination of the aromatic ring	-131.3	-129.6
NCc1ccncc1CN + ClCl (chlorine) -> NCc1ccnc(Cl)c1CN + Cl (hydrogen chloride)	chlorination of the aromatic ring	-128.1	-125.9
NCc1ccncc1CN + O[N+](=O)[O-] (nitric acid) -> NCc1cnc([N+](=O)[O-])cc1CN + O (water)	nitration of the aromatic ring with nitric acid	-124.1	-117.8
NCc1ccncc1CO + ClCl (chlorine) -> NCc1ccncc1C(O)Cl + Cl (hydrogen chloride)	chlorination of a saturated carbon	-144.9	-141.0
NCc1ccncc1CO -> NCc1ccncc1C=O + [H][H] (hydrogen)	loss of hydrogen from the alcohol	74.1	36.4